Calculated geometry and vibrations (gas phase, Å, at the energy minimum)

CN(C)[C@]1(C)[C@@H]2CCN[C@H]2C[C@H](C[C@H]2CCOC2)[C@H]1C(=O)O, C17H30N2O3

Vibrational wavenumbers, cm⁻¹: 23, 38, 47, 64, 79, 90, 104, 130, 137, 156, 160, 196, 203, 242, 252, 262, 269, 274, 296, 314, 318, 328, 351, 366, 393, 410, 425, 446, 465, 492, 522, 552, 584, 615, 622, 632, 654, 670, 688, 738, 776, 816, 850, 862, 874, 885, 892, 920, 922, 928, 944, 946, 962, 974, 990, 994, 1023, 1043, 1054, 1062, 1074, 1080, 1089, 1100, 1116, 1119, 1133, 1135, 1146, 1155, 1168, 1172, 1187, 1192, 1195, 1201, 1215, 1229, 1240, 1242, 1248, 1268, 1279, 1283, 1292, 1299, 1310, 1321, 1328, 1338, 1348, 1354, 1361, 1365, 1376, 1385, 1393, 1397, 1402, 1411, 1417, 1420, 1423, 1444, 1450, 1476, 1481, 1493, 1494, 1497, 1500, 1504, 1508, 1515, 1522, 1528, 1529, 1536, 1538, 1796, 2950, 2960, 2968, 2969, 2992, 3010, 3012, 3014, 3036, 3037, 3038, 3047, 3063, 3072, 3075, 3075, 3080, 3094, 3097, 3098, 3099, 3108, 3112, 3125, 3127, 3139, 3143, 3154, 3525, 3756
Zero-point energy: 12.728 eV
Entropy at 298.15 K (vibrations below 60 cm^-1 counted as 60): 630.3 J/(mol K)
Rotational constants (GHz): 0.422, 0.197, 0.187

52
CN(C)[C@]1(C)[C@@H]2CCN[C@H]2C[C@H](C[C@H]2CCOC2)[C@H]1C(=O)O
C -0.363 -1.183 0.006
H 1.927 -2.941 0.036
C -2.448 0.890 1.025
C -3.741 0.133 0.735
C 1.036 0.508 -1.942
H 0.809 0.926 2.985
O -0.989 -3.465 0.437
H -0.733 -3.847 -1.757
C -0.648 -2.623 -0.356
H 1.387 -1.541 -1.801
H -3.633 -0.950 0.808
H 1.803 -0.537 2.966
C -4.178 1.676 2.427
O -4.699 0.562 1.701
C -0.404 0.145 -2.224
H 3.590 -1.436 -2.008
H 1.393 -2.507 1.656
H 2.430 1.858 1.709
N 1.878 0.653 -3.127
H -0.935 0.961 -2.720
C 0.978 -0.016 2.462
H -3.857 1.345 3.419
H 2.726 1.405 0.039
H -2.065 -0.708 -1.195
C 1.712 -0.663 -1.241
H 1.689 1.517 -3.619
C -1.554 1.091 -0.187
C 3.247 0.626 -2.599
C 3.219 -0.513 -1.566
H 3.386 0.418 1.360
H -2.270 2.724 2.221
H 2.918 -1.871 1.021
H 0.086 -0.625 2.573
H 3.849 -0.290 -0.710
H 3.964 0.454 -3.399
H -0.667 1.650 0.111
H -1.906 0.369 1.819
N 1.268 0.278 1.063
H 1.077 1.402 -1.305
C 2.521 1.011 1.029
C -1.137 -0.197 -0.916
C -2.999 2.186 1.617
H -4.975 2.408 2.547
H -3.342 2.842 0.815
H -0.802 -1.116 0.996
O -0.506 -2.912 -1.669
H -4.107 0.378 -0.269
C 1.890 -2.130 0.764
H -0.407 -0.710 -2.900
H 3.514 1.570 -2.104
H -2.106 1.703 -0.908
C 1.175 -0.908 0.174

CSc1cnncc1Cn1ccc(N(C)C)c1, C12H16N4S

Vibrational wavenumbers, cm⁻¹: 24, 34, 36, 67, 72, 124, 139, 169, 191, 224, 228, 235, 253, 266, 273, 347, 378, 403, 412, 428, 448, 502, 524, 592, 600, 637, 647, 684, 732, 751, 758, 762, 768, 836, 843, 903, 933, 943, 977, 990, 992, 1016, 1022, 1050, 1078, 1095, 1124, 1125, 1174, 1178, 1185, 1217, 1219, 1234, 1297, 1308, 1319, 1329, 1363, 1384, 1406, 1427, 1445, 1458, 1474, 1476, 1479, 1486, 1495, 1495, 1502, 1507, 1521, 1549, 1565, 1596, 1620, 2957, 2971, 3032, 3054, 3074, 3082, 3094, 3130, 3142, 3149, 3156, 3187, 3209, 3248, 3267, 3269
Zero-point energy: 7.338 eV
Entropy at 298.15 K (vibrations below 60 cm^-1 counted as 60): 548.6 J/(mol K)
Rotational constants (GHz): 0.927, 0.202, 0.186

33
CSc1cnncc1Cn1ccc(N(C)C)c1
H -2.247 -1.255 -5.929
C -0.877 1.866 0.934
H 1.534 0.112 4.172
H 1.917 0.563 -0.081
C 1.158 1.475 1.823
H 0.253 0.825 -2.007
H -1.899 2.129 0.719
H 1.121 1.816 4.439
N 2.244 1.480 2.705
H 2.774 1.271 4.704
H -0.747 -0.870 0.935
N -1.972 -3.239 -0.914
C 1.152 1.026 0.517
C -2.226 -1.729 -4.951
H 4.192 0.805 2.946
H 3.142 -0.345 2.088
H -2.344 -3.238 -2.909
C -0.557 0.774 -1.275
C 1.895 1.145 4.075
H -1.608 -2.622 -5.002
C -1.093 -1.341 0.024
C -1.059 -0.645 -1.181
C -0.142 2.002 2.086
N -1.533 -2.592 0.161
C -1.523 -1.323 -2.303
H 3.720 1.126 1.277
C 3.379 0.720 2.228
S -1.515 -0.502 -3.848
N -0.087 1.303 -0.025
H -1.357 1.417 -1.650
C -1.969 -2.632 -2.097
H -0.488 2.458 2.997
H -3.241 -1.982 -4.655